**Calculated reaction energies (gas phase, 298.15 K, ±3 kJ/mol)**

{"reaction": "CCCC(Cl)N(C)C + hydrogen chloride, Cl = CCCCN(C)C + chlorine, ClCl", "type": "reverse of the chlorination of a saturated carbon", "heat_of_reaction_kj_per_mol": 154.6, "delta_g_kj_per_mol": 151.9}
{"reaction": "CCOC1C(Cl)CC1OC(F)(F)F + hydrogen chloride, Cl = CCOC1CCC1OC(F)(F)F + chlorine, ClCl", "type": "reverse of the chlorination of a saturated carbon", "heat_of_reaction_kj_per_mol": 123.5, "delta_g_kj_per_mol": 121.5}
{"reaction": "O=[N+]([O-])c1ccccc1Cc1ccc2c(CO)c[nH]c2c1 + water, O = OCc1c[nH]c2cc(Cc3ccccc3)ccc12 + nitric acid, O[N+](=O)[O-]", "type": "reverse of the nitration of the aromatic ring with nitric acid", "heat_of_reaction_kj_per_mol": 122.9, "delta_g_kj_per_mol": 113.9}
{"reaction": "CCC1CN(C(C)C)C(=O)C1Cl + hydrogen chloride, Cl = CCC1CC(=O)N(C(C)C)C1 + chlorine, ClCl", "type": "reverse of the chlorination of a saturated carbon", "heat_of_reaction_kj_per_mol": 117.8, "delta_g_kj_per_mol": 114.4}
{"reaction": "CN(C)c1cc2cc([N+](=O)[O-])cc(C(=O)O)c2[nH]1 + water, O = CN(C)c1cc2cccc(C(=O)O)c2[nH]1 + nitric acid, O[N+](=O)[O-]", "type": "reverse of the nitration of the aromatic ring with nitric acid", "heat_of_reaction_kj_per_mol": 133.8, "delta_g_kj_per_mol": 128.0}
{"reaction": "CC(Cl)c1cnccc1O = C=Cc1cnccc1O + hydrogen chloride, Cl", "type": "reverse of the addition of hydrogen chloride to the C=C bond", "heat_of_reaction_kj_per_mol": 65.1, "delta_g_kj_per_mol": 19.7}